A distorted molecule: computed positions (Å) and forces (kcal/mol/Å, ±0.2); atoms in the order of the SMILES, hydrogens last

## [SiH3]COCOc1ccccc1

Energy above the relaxed shape: 29.0 kcal/mol

23
positions, forces
Si 1.637 -3.235 -0.888 31.2 -1.2 -29.5
C 0.021 -2.535 -0.402 31.7 104.0 40.1
O -0.263 -1.397 -1.293 46.2 -32.9 -7.9
C -1.428 -0.778 -1.044 -47.6 -36.9 -0.5
O -1.480 -0.174 0.178 -34.4 -17.4 50.5
C -0.820 0.938 0.427 27.8 74.0 52.9
C 0.137 1.466 -0.412 -27.8 -54.1 -54.8
C 0.774 2.624 -0.150 -19.0 12.8 68.1
C 0.542 3.239 1.061 37.4 80.9 34.1
C -0.380 2.793 2.024 23.3 6.9 -35.5
C -1.045 1.677 1.695 -58.8 -108.3 -23.6
H 1.971 -4.354 -0.048 -1.4 -14.9 11.0
H 2.780 -2.308 -0.755 -5.5 4.7 1.3
H 1.641 -3.691 -2.323 -4.4 3.0 11.2
H -0.731 -3.213 -0.485 -55.0 -46.1 0.1
H 0.068 -2.068 0.678 -3.8 -29.2 -41.4
H -1.618 -0.053 -1.785 0.1 17.7 -28.3
H -2.267 -1.540 -1.044 14.5 19.8 3.1
H 0.290 0.956 -1.378 4.9 6.5 14.5
H 1.513 2.991 -0.742 41.4 22.5 -42.2
H 1.147 4.210 1.326 -27.4 -45.5 -15.3
H -0.586 3.274 2.945 3.1 11.8 12.6
H -1.795 1.165 2.385 23.3 21.9 -20.6